Computed geometry (isolated molecules, Å, at the energy minimum):

45
C16H23N3O3
H -0.647 -0.631 1.146
C 1.260 -2.507 1.595
H -0.225 5.866 1.443
C -0.538 5.336 0.554
H -2.031 -3.012 -1.027
C 2.028 -0.206 0.950
H -2.410 -3.942 1.854
C -0.723 3.275 -0.688
N 0.709 -0.633 -2.532
C -1.442 -3.831 -0.592
N -0.785 -3.460 0.650
H 1.195 1.945 0.199
H -1.353 7.079 -0.395
C 1.593 -0.503 -1.513
O 2.790 -0.683 -1.640
O 1.691 -3.830 1.821
H 0.810 -2.792 -0.450
C -0.308 3.969 0.449
H -0.991 -0.988 -0.538
C 0.266 -2.461 0.442
H 0.164 3.446 1.270
H 1.111 -0.735 -3.448
C -1.772 -3.083 1.650
C -1.383 3.957 -1.709
C -1.178 6.015 -0.476
H -2.413 -2.253 1.328
H -0.200 -0.197 -2.439
H 3.146 -1.633 2.112
C -1.602 5.324 -1.607
N 0.550 1.288 -0.205
C -0.216 -1.027 0.223
H 1.598 0.255 1.844
H -1.281 -2.802 2.580
O -1.265 1.141 -1.573
H -2.115 -4.667 -0.406
C -0.513 1.805 -0.865
C 2.456 -1.635 1.268
H 2.898 0.377 0.647
H 2.981 -2.066 0.416
H -0.696 -4.143 -1.321
H 0.922 -4.377 1.610
H -2.104 5.850 -2.406
H 0.772 -2.113 2.499
C 0.964 -0.121 -0.148
H -1.716 3.399 -2.572
SMILES: CN(C)[C@H]1C[C@](NC(=O)c2ccccc2)(C(N)=O)CC[C@@H]1O